**Bond lengths and angles (calculated, gas phase, atoms numbered as in the SMILES, hydrogens last)**

N[C@H]1[C@H](F)C[C@]1(N)O

bond	length (Å)
N1-C2	1.441
C2-C3	1.535
C3-F4	1.380
C3-C5	1.533
C5-C6	1.534
C6-N7	1.438
C6-O8	1.411
C6-C2	1.546

angle	value (degrees)
N1-C2-C3	123.8
N1-C2-C6	117.1
C3-C2-C6	87.0
C2-C3-F4	116.2
C2-C3-C5	89.2
F4-C3-C5	116.5
C3-C5-C6	87.5
C5-C6-N7	111.4
C5-C6-O8	112.8
C5-C6-C2	88.7
N7-C6-O8	114.9
N7-C6-C2	108.9
O8-C6-C2	117.4

N[C@H]1[C@H](F)C[C@@]1(N)O

bond	length (Å)
N1-C2	1.443
C2-C3	1.534
C3-F4	1.378
C3-C5	1.534
C5-C6	1.536
C6-N7	1.430
C6-O8	1.422
C6-C2	1.546

angle	value (degrees)
N1-C2-C3	122.7
N1-C2-C6	115.8
C3-C2-C6	87.2
C2-C3-F4	116.4
C2-C3-C5	89.4
F4-C3-C5	116.8
C3-C5-C6	87.6
C5-C6-N7	117.7
C5-C6-O8	107.6
C5-C6-C2	88.9
N7-C6-O8	114.7
N7-C6-C2	115.4
O8-C6-C2	109.6

N[C@H]1[C@@H](F)C[C@]1(N)O

bond	length (Å)
N1-C2	1.437
C2-C3	1.546
C3-F4	1.396
C3-C5	1.529
C5-C6	1.547
C6-N7	1.438
C6-O8	1.400
C6-C2	1.553

angle	value (degrees)
N1-C2-C3	120.5
N1-C2-C6	117.1
C3-C2-C6	88.1
C2-C3-F4	109.4
C2-C3-C5	89.3
F4-C3-C5	110.4
C3-C5-C6	88.9
C5-C6-N7	112.7
C5-C6-O8	117.5
C5-C6-C2	88.4
N7-C6-O8	109.1
N7-C6-C2	116.4
O8-C6-C2	111.7

N[C@H]1[C@@H](F)C[C@@]1(N)O

bond	length (Å)
N1-C2	1.454
C2-C3	1.541
C3-F4	1.383
C3-C5	1.528
C5-C6	1.548
C6-N7	1.430
C6-O8	1.400
C6-C2	1.559

angle	value (degrees)
N1-C2-C3	111.1
N1-C2-C6	110.2
C3-C2-C6	86.7
C2-C3-F4	114.8
C2-C3-C5	90.3
F4-C3-C5	116.1
C3-C5-C6	87.5
C5-C6-N7	110.8
C5-C6-O8	117.3
C5-C6-C2	88.9
N7-C6-O8	112.2
N7-C6-C2	110.7
O8-C6-C2	114.9